Reaction thermochemistry (calculated, isolated molecules, 298.15 K, machine-learned potential, ±3 kJ/mol)

reaction: heat of reaction (kJ/mol)
- CC(C)(C)CCCC(F)(F)F + ClCl (chlorine) ⇌ CC(C)(C)C(Cl)CCC(F)(F)F + Cl (hydrogen chloride): -128.1
- CC(C)(C)CCCC(F)(F)F + ClCl (chlorine) ⇌ CC(C)(CCl)CCCC(F)(F)F + Cl (hydrogen chloride): -121.6
- CC(C)(C)CCc1cccc([N+](=O)[O-])c1 + O[N+](=O)[O-] (nitric acid) ⇌ CC(C)(C)CCc1cc([N+](=O)[O-])ccc1[N+](=O)[O-] + O (water): -109.5
- CC(C)(C)CCc1cccc([N+](=O)[O-])c1 + C (methane) ⇌ CC (ethane) + CC(C)CCc1cccc([N+](=O)[O-])c1: 19.8
- C=CC1CCN(SC)C1 + O (water) ⇌ CSN1CCC(C(C)O)C1: -59.7
- C=CC1CCN(SC)C1 + Br (hydrogen bromide) ⇌ CSN1CCC(CCBr)C1: -70.7